## Acidities, calculated (isolated molecules, 298.15 K, ±1.9 kJ/mol)

### C#CCC(=O)CBr

ion formed: atom; deprotonation enthalpy (kJ/mol)
- C#C[CH-]C(=O)CBr: C; 1427
- C#CCC(=O)[CH-]Br: C; 1478
- [C-]#CCC(=O)CBr: C; 1538

### C#CCC(=O)CC(C)C

- C#C[CH-]C(=O)CC(C)C: C; 1456
- C#CCC(=O)[CH-]C(C)C: C; 1506
- [C-]#CCC(=O)CC(C)C: C; 1552